Enthalpies of isomers of C5H9NO4, calculated (gas phase, 298.15 K, ±1.9 kJ/mol)

isomer,enthalpy above the lowest of these (kJ/mol)
NC(=O)[C@H](O)[C@H](O)CC=O,0
NCC(=O)C[C@H](O)C(=O)O,2
C=CC[C@H](O)[C@@H](O)[N+](=O)[O-],352